## Conformers of N#CCNc1cccc(CN)c1 (computed, isolated molecules, atoms numbered as in the SMILES, hydrogens last, ±0.4 kJ/mol)

conformer: shape | energy above the lowest (kJ/mol)
- 1: C2-C3-N4-C5 59°; C3-N4-C5-C6 -164°; C8-C9-C10-N11 92°; C9-C10-N11-H21 -58° | 0.00
- 2: C2-C3-N4-C5 61°; C3-N4-C5-C6 19°; C8-C9-C10-N11 -147°; C9-C10-N11-H21 66° | 0.16
- 3: C2-C3-N4-C5 60°; C3-N4-C5-C6 20°; C8-C9-C10-N11 -85°; C9-C10-N11-H21 -57° | 1.67
- 4: C2-C3-N4-C5 61°; C3-N4-C5-C6 -164°; C8-C9-C10-N11 -89°; C9-C10-N11-H21 -58° | 1.74
- 5: C2-C3-N4-C5 62°; C3-N4-C5-C6 17°; C8-C9-C10-N11 86°; C9-C10-N11-H21 -58° | 1.81